# Geometry (computed, isolated molecules, Å, at the energy minimum)

## O/N=C/c1ccc(/C=C/[C@@]23CNC[C@H]2C[C@H](S)C3)cc1C(F)F, C17H20F2N2OS

Rotational constants (GHz): 0.454, 0.100, 0.087

43
O/N=C/c1ccc(/C=C/[C@@]23CNC[C@H]2C[C@H](S)C3)cc1C(F)F C17H20F2N2OS
C 1.49 -0.33 3.89
H -1.15 -2.51 -0.82
H -1.29 -0.27 0.11
H 0.20 -0.50 1.60
C 1.71 0.52 2.68
C -3.22 -0.31 -1.58
C 2.69 1.53 2.66
C -0.92 0.16 -0.82
C 3.61 1.88 3.75
C 1.06 1.07 0.40
F 0.80 -1.46 3.56
H 0.59 1.30 -1.71
C -3.20 -1.79 -1.06
H -2.25 0.84 -3.91
N 3.56 1.33 4.90
H 4.39 1.42 6.56
C 2.04 2.06 0.38
H 2.18 2.65 -0.52
C -1.43 0.83 -3.20
C 0.23 0.85 -0.79
O 4.56 1.86 5.73
C -1.49 -1.45 -2.68
C 0.92 0.30 1.56
N -0.20 0.19 -3.76
H -0.22 0.23 -4.77
H -3.21 -1.81 0.03
H -2.09 -3.44 -1.99
H -4.59 -3.73 -0.96
H -3.90 -0.23 -2.43
C -0.13 -1.22 -3.30
H -2.21 -1.54 -3.50
C -1.90 -2.44 -1.61
H -3.57 0.37 -0.81
C 2.84 2.28 1.49
C -1.78 -0.08 -2.03
S -4.73 -2.58 -1.64
H -1.22 1.85 -2.90
H 3.60 3.06 1.45
H 2.40 -0.63 4.39
H 0.09 -1.89 -4.13
H 0.67 -1.33 -2.56
H 4.35 2.64 3.55
F 0.71 0.33 4.79

## O/N=C/c1ccc(/C=C\[C@@]23CNC[C@H]2C[C@@H](S)C3)cc1C(F)F, C17H20F2N2OS

Rotational constants (GHz): 0.412, 0.135, 0.122

43
O/N=C/c1ccc(/C=C\[C@@]23CNC[C@H]2C[C@@H](S)C3)cc1C(F)F C17H20F2N2OS
H -5.03 1.22 -2.44
C 1.76 -0.48 0.77
C -0.85 -0.83 -1.16
S 2.45 1.78 -2.15
H 1.40 1.57 1.31
H 0.50 -2.29 -1.97
C 1.48 0.97 0.40
C 0.43 -1.55 -1.18
H -3.29 0.08 -3.34
C 3.82 0.30 -0.17
H 4.81 0.72 -0.05
H 2.31 -2.12 -0.61
H 0.58 1.14 -0.19
H -6.82 2.75 -0.20
C -3.34 0.52 -1.25
H 3.87 -2.47 0.82
C -2.65 0.36 -0.03
C -4.62 1.20 -1.43
H 1.97 0.57 -2.47
H 3.35 0.32 1.90
N -5.26 1.77 -0.49
F -2.92 2.25 1.34
C 1.31 -1.13 2.08
O -6.45 2.32 -0.97
C -1.44 -0.31 -0.00
C -2.77 -0.03 -2.40
C -1.56 -0.70 -2.36
H 0.34 -1.61 2.04
H 1.30 -0.37 2.87
H 2.49 -2.38 3.25
H -0.94 -0.43 0.94
C 2.75 1.40 -0.40
H 4.45 -1.73 2.31
N 2.35 -2.17 2.28
F -2.56 0.35 2.32
H 3.85 -0.38 -1.02
C 3.61 -1.76 1.61
H 3.12 2.35 -0.01
H -4.25 0.79 1.39
H -1.14 -1.11 -3.27
C 1.51 -1.43 -0.39
C -3.19 0.92 1.26
C 3.27 -0.39 1.06

## O/N=C\c1ccc(/C=C/[C@@]23CNC[C@@H]2C[C@@H](S)C3)cc1C(F)F, C17H20F2N2OS

Rotational constants (GHz): 0.528, 0.081, 0.077

43
O/N=C\c1ccc(/C=C/[C@@]23CNC[C@@H]2C[C@@H](S)C3)cc1C(F)F C17H20F2N2OS
H 3.48 2.34 1.53
C 5.49 0.63 1.81
C -3.33 0.23 0.18
F 5.85 -1.71 -0.14
C -4.09 1.48 -0.24
N -3.81 -1.54 -1.31
H -5.12 1.49 0.11
H -3.84 -1.78 0.81
C 2.55 -1.14 0.20
O 5.18 -0.78 3.49
C 1.59 -0.13 0.16
H -1.99 -1.52 -2.39
N 6.01 0.16 2.87
H -5.21 -0.90 0.13
C -2.36 -1.37 -1.38
H 0.19 -1.39 -0.89
H 2.30 -2.12 -0.18
C 3.22 1.35 1.16
H -2.93 0.32 1.19
H -4.08 -2.51 -1.44
H -3.62 3.83 -1.93
H -1.83 -2.06 -0.71
H -2.32 0.73 -2.98
C 1.95 1.14 0.64
H 5.27 -2.22 1.69
C -0.82 0.35 -0.31
C -2.51 1.11 -1.98
H 1.25 1.96 0.59
C 4.16 0.33 1.23
C -4.14 -1.07 0.04
S -4.48 3.03 -2.56
C 4.84 -2.03 0.71
H -4.62 0.74 -2.18
H -3.60 2.37 0.16
H 6.10 1.38 1.32
H 5.68 -1.00 4.28
F 4.29 -3.19 0.26
H -1.89 2.00 -1.84
C -2.17 0.06 -0.88
C 0.26 -0.43 -0.39
C 3.81 -0.93 0.73
C -3.97 1.50 -1.76
H -0.74 1.31 0.20

## O=C(CO)[C@@H]1N[C@H](NN/C(=N\O)NC(=O)n2ncnn2)CCS1, C9H15N9O4S

Rotational constants (GHz): 0.314, 0.120, 0.099

38
O=C(CO)[C@@H]1N[C@H](NN/C(=N\O)NC(=O)n2ncnn2)CCS1 C9H15N9O4S
H 6.27 -2.25 -0.57
H -4.34 -1.17 -3.40
O -1.28 -0.86 -3.66
C -1.06 0.64 0.18
O 0.65 2.77 3.92
N 4.17 -1.57 1.67
H 0.01 2.56 1.84
H -1.78 1.46 0.33
C -2.86 -0.96 0.87
O -3.41 -1.04 -5.23
N 5.09 -2.37 1.22
O 3.11 1.42 0.16
H -3.12 0.69 -1.56
N 0.31 1.07 0.41
H -2.45 -1.18 -5.31
H -1.33 -0.16 2.15
N 1.71 1.86 3.63
C -3.61 -0.56 -3.93
C 3.14 0.52 0.95
N 2.38 0.36 2.06
H -3.57 -0.15 1.05
C -1.43 -0.50 1.12
S -3.09 -1.60 -0.81
N 4.89 -0.69 -0.25
C 5.51 -1.82 0.05
H 2.67 -0.33 2.73
N 4.06 -0.58 0.78
H -0.73 -1.32 0.96
C -2.33 -0.54 -3.14
C 1.50 1.36 2.47
C -2.40 -0.13 -1.68
H 0.60 1.70 -0.33
H -3.12 -1.79 1.53
H 0.92 3.12 4.77
N -1.11 0.30 -1.23
N 0.45 1.67 1.66
H -0.41 -0.40 -1.46
H -4.01 0.47 -3.95

## ClC=C=Cc1ccco1, C7H5ClO

Rotational constants (GHz): 4.711, 0.547, 0.511

14
ClC=C=Cc1ccco1 C7H5ClO
C 0.11 0.51 -0.28
H 2.14 0.04 -0.84
Cl 0.98 -4.12 0.22
C -1.84 1.58 -0.13
C -0.96 2.34 -0.84
H -2.86 1.85 0.10
C 1.29 -0.33 -0.28
H 1.79 -2.73 1.98
C 1.37 -1.48 0.35
H -1.52 -0.44 0.79
C -1.15 0.39 0.23
C 1.44 -2.62 0.97
O 0.23 1.70 -0.94
H -1.03 3.30 -1.32